Vibrations (calculated, isolated molecules, harmonic):

CCOc1cncnc1/C=C(/C)N(CCO)c1nnn(/C=N\O)n1, C13H18N8O3

Vibrational wavenumbers, cm⁻¹: 17, 26, 42, 50, 68, 70, 72, 96, 102, 114, 136, 165, 166, 178, 189, 200, 221, 228, 259, 286, 305, 330, 352, 358, 391, 418, 446, 475, 489, 509, 528, 560, 569, 585, 611, 631, 648, 659, 671, 686, 734, 760, 778, 810, 825, 831, 842, 869, 888, 899, 918, 927, 940, 951, 976, 977, 1019, 1036, 1066, 1071, 1088, 1106, 1119, 1127, 1159, 1169, 1196, 1198, 1226, 1242, 1251, 1260, 1274, 1297, 1312, 1326, 1337, 1368, 1378, 1389, 1398, 1403, 1412, 1425, 1425, 1435, 1449, 1471, 1480, 1489, 1493, 1494, 1506, 1506, 1508, 1532, 1566, 1592, 1605, 1620, 1656, 1706, 3032, 3043, 3049, 3050, 3066, 3088, 3109, 3118, 3132, 3140, 3142, 3144, 3193, 3196, 3198, 3258, 3516, 3586
Zero-point energy: 208.8 kcal/mol
Entropy at 298.15 K (vibrations below 60 cm^-1 counted as 60): 660.9 J/(mol K)
Rotational constants (GHz): 0.265, 0.244, 0.171

CCOc1cncnc1/C=C(\C)N(CCO)c1nnn(/C=N/O)n1, C13H18N8O3

Vibrational wavenumbers, cm⁻¹: 11, 25, 31, 44, 51, 57, 73, 76, 90, 112, 127, 127, 160, 167, 191, 199, 206, 237, 267, 283, 302, 334, 346, 366, 384, 396, 406, 412, 413, 447, 474, 497, 512, 527, 544, 569, 602, 607, 636, 679, 716, 769, 785, 806, 828, 851, 862, 877, 882, 918, 920, 922, 935, 979, 981, 1013, 1023, 1033, 1065, 1074, 1082, 1116, 1120, 1124, 1157, 1174, 1191, 1201, 1232, 1240, 1245, 1254, 1291, 1300, 1305, 1319, 1327, 1342, 1375, 1385, 1402, 1406, 1411, 1424, 1435, 1445, 1454, 1458, 1479, 1481, 1484, 1495, 1497, 1511, 1514, 1522, 1530, 1573, 1596, 1621, 1675, 1708, 3008, 3049, 3052, 3059, 3066, 3094, 3113, 3126, 3128, 3131, 3143, 3182, 3187, 3196, 3202, 3245, 3772, 3840
Zero-point energy: 208.3 kcal/mol
Entropy at 298.15 K (vibrations below 60 cm^-1 counted as 60): 680.9 J/(mol K)
Rotational constants (GHz): 0.485, 0.100, 0.086

CCOc1cncnc1C=O, C7H8N2O2

Vibrational wavenumbers, cm⁻¹: 56, 80, 116, 128, 169, 230, 249, 287, 335, 408, 461, 480, 572, 631, 665, 764, 790, 839, 880, 914, 946, 976, 1019, 1079, 1144, 1172, 1177, 1187, 1259, 1282, 1314, 1337, 1399, 1407, 1434, 1450, 1483, 1493, 1509, 1529, 1597, 1609, 1769, 2968, 3021, 3058, 3069, 3140, 3148, 3203, 3206
Zero-point energy: 92.1 kcal/mol
Entropy at 298.15 K (vibrations below 60 cm^-1 counted as 60): 418.0 J/(mol K)
Rotational constants (GHz): 1.627, 0.931, 0.597

CCOc1cncnc1/N=N/C1CCCCC1, C12H18N4O

Vibrational wavenumbers, cm⁻¹: 18, 40, 55, 59, 78, 102, 126, 160, 191, 228, 238, 252, 307, 312, 351, 360, 407, 446, 451, 461, 494, 539, 581, 608, 630, 672, 787, 802, 807, 836, 838, 862, 882, 907, 915, 936, 944, 947, 976, 986, 1050, 1068, 1084, 1093, 1106, 1121, 1146, 1163, 1188, 1190, 1204, 1218, 1242, 1276, 1290, 1292, 1296, 1312, 1333, 1337, 1341, 1372, 1384, 1388, 1388, 1401, 1405, 1432, 1443, 1488, 1491, 1492, 1493, 1494, 1499, 1509, 1513, 1530, 1594, 1603, 1619, 3018, 3020, 3023, 3025, 3028, 3031, 3036, 3054, 3063, 3078, 3080, 3083, 3085, 3090, 3136, 3141, 3198, 3204
Zero-point energy: 187.1 kcal/mol
Entropy at 298.15 K (vibrations below 60 cm^-1 counted as 60): 537.7 J/(mol K)
Rotational constants (GHz): 0.777, 0.259, 0.202